**Loss of carbon dioxide by substituent, computed (gas phase, 298.15 K, from a machine-learned potential, ±3 kJ/mol)**

substituent: molecule, product, reaction enthalpy (kJ/mol)
- cyano: N#CC(CB(O)O)C(=O)O, N#CCCB(O)O + O=C=O, -41
- chloromethyl: O=C(O)C(CCl)CB(O)O, OB(O)CCCCl + O=C=O, -20
- allyl: C=CCC(CB(O)O)C(=O)O, C=CCCCB(O)O + O=C=O, -10
- acetoxy: CC(=O)OC(CB(O)O)C(=O)O, CC(=O)OCCB(O)O + O=C=O, -23
- isopropenyl: C=C(C)C(CB(O)O)C(=O)O, C=C(C)CCB(O)O + O=C=O, -21